# Isomers (computed, gas phase, 298.15 K)

## C8H11NO3 (±0.9 kJ/mol)

isomer	enthalpy above the lowest of these (kJ/mol)
C=C(CO/C=C/C=O)NC(C)=O	0
C=C(CO/C=C\C=O)NC(C)=O	6

## C8H14O4S (±2 kJ/mol)

isomer	enthalpy above the lowest of these (kJ/mol)
CC(C)[C@H]1C[C@H](S(C)(=O)=O)C(=O)O1	0
C=C[C@H]1CCC[C@@H](OS(=O)(=O)O)C1	49
CS(=O)(=O)[C@H]1CC[C@@H](CCO)C1=O	57
CC(=O)C[C@H](CC=O)CS(C)(=O)=O	62
CC(=O)[C@H](CCC=O)CS(C)(=O)=O	72
COC(=O)[C@H]1CC[C@@H]1CS(C)(=O)=O	87
CO[C@H]1C[C@H](S(C)(=O)=O)CCC1=O	88
C=C[C@H](OC(=O)CCCO)[S@](C)=O	143
C[S@](=O)COC(=O)OCC1CCC1	171
C[C@H](C[S@@](C)=O)OC(=O)C[C@@H]1CO1	182
C=C[C@H](O/C=C\CCO)S(C)(=O)=O	235
C=C(COC)CO/C=C/S(C)(=O)=O	261

## C13H15NO2 (±1.1 kJ/mol)

isomer	enthalpy above the lowest of these (kJ/mol)
CC(=O)CCC(=O)/C=C/c1ccc(N)cc1	0
CC(=O)CCC(=O)/C=C\c1ccc(N)cc1	17

## C9H19PSi (±2 kJ/mol)

isomer	enthalpy above the lowest of these (kJ/mol)
CP(C)/C=C/C=C/[Si](C)(C)C	0
CP(C)[C@H]1C=C([Si](C)(C)C)C1	47
CP(C)CC=C=C[Si](C)(C)C	48
CP(C)[C@H]1[C@@H]2[C@H]1[C@H]2[Si](C)(C)C	123
C=C[C@H]([SiH3])C[C@H](C=C)P(C)C	154

## C11H16F3NO2 (±1.1 kJ/mol)

isomer	enthalpy above the lowest of these (kJ/mol)
N[C@H]1C[C@H]1C[C@@H]1CO[C@@]2(OC(F)(F)F)C[C@H]2C1	0
N[C@H]1C[C@H]1C[C@@H]1CO[C@]2(OC(F)(F)F)C[C@@H]2C1	11
N[C@H]1C[C@H]1C[C@@H]1CO[C@]2(OC(F)(F)F)C[C@H]2C1	142

## C10H11NO (±2 kJ/mol)

isomer	enthalpy above the lowest of these (kJ/mol)
NC(=O)[C@H]1C[C@@H]1c1ccccc1	0
N#C[C@H]1CC[C@H](c2ccco2)C1	65
Nc1ccc([C@H]2C[C@@H]2C=O)cc1	76
O=C[C@H]1CC[C@@H]1c1ccncc1	102
Cc1ccc(N2C[C@H]2C=O)cc1	128
N#CC[C@H]1CC[C@@H]1c1ccco1	136
O/C=C\[C@H]1C[C@@H]1c1ccncc1	138
C=C(c1ccc(N)cc1)[C@H]1CO1	144
O=C[C@H]1C[N@]1Cc1ccccc1	146
c1ccc(CC2=NOCC2)cc1	148
C1=CN(Oc2ccccc2)CC1	223
c1ccc(N2C[C@H]2[C@H]2CO2)cc1	231

## C10H14F2O2 (±1 kJ/mol)

isomer	enthalpy above the lowest of these (kJ/mol)
C=C[C@H](OC/C=C/CC(C)=O)C(F)F	0
C=C[C@H](OC/C=C\CC(C)=O)C(F)F	7

## C11H12BrNO4 (±3 kJ/mol)

isomer	enthalpy above the lowest of these (kJ/mol)
O=C(O)C[C@H](Br)CCc1ccc([N+](=O)[O-])cc1	0
C[C@H](CBr)OC(=O)Cc1ccc([N+](=O)[O-])cc1	32
COC(=O)CC[C@H](Br)c1ccc([N+](=O)[O-])cc1	41
C[C@H](Cc1ccc([N+](=O)[O-])cc1)OC(=O)CBr	41